# (BP)3 clusters (±0.05 eV), calculated

| isomer | shape | neighbours per atom | relative energy (eV) |
| --- | --- | --- | --- |
| A | compact | 4.0 | 0.0 |
| B | flattened | 3.0 | 0.1 |
| C | compact | 4.0 | 0.5 |
| D | compact | 3.7 | 0.6 |
| E | long | 2.3 | 1.0 |
| F | flat | 2.3 | 1.1 |
| G | compact | 3.0 | 1.3 |

Isomer A (Å):
atom,x,y,z
P,1.399,-0.020,0.322
P,0.603,1.572,-1.137
B,-0.025,1.467,0.598
B,1.625,2.052,0.401
B,1.283,1.469,1.779
P,-0.171,0.250,1.983

Neighbours:
B: 2 with 2 B and 2 P, 1 with 2 B and 3 P
P: 2 with 2 B and 1 P, 1 with 3 B and 2 P

Isomer B (Å):
P (-1.86, 1.79, 0.02); P (1.32, 0.93, 0.69); B (-0.41, 0.79, -0.71); P (-0.07, -0.64, -1.94); B (0.87, -0.41, -0.48); B (-0.44, 1.38, 0.95)

Neighbours:
B: 2 with 1 B and 2 P, 1 with 2 B and 3 P
P: 2 with 2 B, 1 with 3 B

Isomer C (Å):
6
B3P3
B      -0.849      0.202     -0.466
P       0.880      0.020     -1.056
P      -1.325     -1.032      0.950
B      -0.102      0.829      0.814
B       0.457     -1.059      0.414
P       0.509     -0.212      2.182

Neighbours:
B: 2 with 2 B and 3 P, 1 with 2 B and 2 P
P: 1 with 3 B, 1 with 3 B and 1 P, 1 with 2 B and 1 P

# (CaC2)2 clusters (±0.5 kcal/mol)

| isomer | shape | neighbours per atom | relative energy (kcal/mol) |
| --- | --- | --- | --- |
| A | flattened | 3.0 | 0 |
| B | flat | 2.7 | 2 |
| C | flat | 2.7 | 19 |
| D | flat | 2.3 | 21 |
| E | straight | 1.7 | 30 |

Isomer A (Å):
C 0.238 2.174 -0.336
Ca 1.085 -0.082 -0.513
C -1.806 -0.944 1.082
Ca -1.935 1.185 0.272
C -0.235 1.731 -1.422
C -0.637 -1.085 0.637

Neighbours:
C: 3 with 1 C and 2 Ca, 1 with 1 C and 1 Ca
Ca: 1 with 3 C, 1 with 4 C

Isomer B (Å):
6
C4Ca2
C       1.053      0.718     -1.667
C       0.617      0.124     -0.646
Ca     -1.406     -0.096     -1.691
Ca      0.951      1.481     -3.880
C      -1.089      1.307     -4.896
C      -1.513      0.658     -3.904

Neighbours:
C: 2 with 1 C and 2 Ca, 2 with 1 C and 1 Ca
Ca: 2 with 3 C

Isomer C (Å):
atom,x,y,z
C,-0.424,-0.764,0.068
Ca,2.743,-1.259,-1.302
C,0.511,-1.350,-0.521
C,-1.105,0.230,0.735
Ca,1.057,1.256,0.374
C,-1.175,1.378,1.242

Neighbours:
C: 2 with 2 C and 1 Ca, 1 with 1 C and 2 Ca, 1 with 1 C and 1 Ca
Ca: 1 with 1 C, 1 with 4 C

# (CsF)5 clusters (from a machine-learned potential, ±0.05 eV)

isomer: A, B, C
shape: compact, compact, compact
neighbours per atom: 3.0, 3.2, 3.2
relative energy (eV): 0.0, 0.1, 0.3

Isomer A (Å):
Cs (2.34, -1.16, -1.77); Cs (2.20, -0.27, 3.02); Cs (-1.72, -0.85, 4.19); Cs (-1.05, -3.37, 0.98); Cs (-0.74, 0.56, 0.48); F (-2.53, -1.24, 1.67); F (-0.14, 1.05, 3.17); F (2.19, 0.30, 0.35); F (0.36, -2.31, 3.09); F (-0.03, -1.86, -1.05)

Neighbours:
Cs: 3 with 3 F, 1 with 2 F, 1 with 4 F
F: 5 with 3 Cs

Isomer B (Å):
Cs (-1.97, 0.14, 1.74); F (-2.49, 1.58, -0.60); Cs (0.34, -3.35, 1.18); Cs (1.67, 0.67, 1.08); F (0.33, -1.31, 2.69); Cs (-0.86, 0.38, -2.38); F (0.90, 2.05, -1.22); F (-0.25, -1.34, -0.36); Cs (-0.91, 3.75, -0.08); F (-0.31, 2.27, 2.04)

Neighbours:
Cs: 2 with 4 F, 2 with 3 F, 1 with 2 F
F: 4 with 3 Cs, 1 with 4 Cs

Isomer C (Å):
atom,x,y,z
F,5.688,-2.071,-1.962
Cs,4.684,0.040,-2.920
F,1.945,-0.890,-2.558
F,1.189,-2.000,1.089
Cs,3.585,-2.301,-0.319
F,-0.242,0.901,-0.211
F,3.423,0.774,-0.376
Cs,1.612,0.556,1.777
Cs,-0.330,-1.691,-1.101
Cs,1.466,1.758,-2.028

Neighbours:
Cs: 4 with 3 F, 1 with 4 F
F: 2 with 4 Cs, 2 with 3 Cs, 1 with 2 Cs

# (CsI)6 clusters (±0.05 eV)

| isomer | shape | neighbours per atom | relative energy (eV) |
| --- | --- | --- | --- |
| A | compact | 3.3 | 0.0 |
| B | compact | 3.0 | 0.3 |
| C | compact | 3.5 | 0.4 |
| D | compact | 3.5 | 0.4 |
| E | compact | 3.5 | 0.5 |
| F | round | 3.5 | 0.6 |

Isomer A (Å):
I (0.27, -5.06, -1.90); Cs (2.43, -2.04, -1.65); I (4.49, 1.02, -1.31); Cs (-0.54, -4.76, 1.62); I (1.62, -1.82, 2.02); Cs (-1.36, 0.32, 1.19); I (0.78, 3.34, 1.49); Cs (3.64, 1.23, 2.21); Cs (1.59, 3.06, -2.03); Cs (-2.58, -2.94, -2.62); I (-0.55, 0.11, -2.48); I (-3.45, -2.73, 0.89)

Neighbours:
Cs: 4 with 3 I, 2 with 4 I
I: 4 with 3 Cs, 2 with 4 Cs

Isomer B (Å):
atom,x,y,z
I,-1.840,-3.516,-1.021
Cs,1.823,-3.464,-0.989
Cs,-1.804,-2.608,2.505
I,1.857,-2.628,2.554
Cs,-1.808,-0.843,-3.493
I,1.853,-0.869,-3.541
I,-1.851,0.874,3.570
I,-1.839,2.666,-2.522
Cs,-1.796,3.479,1.026
Cs,1.813,0.876,3.535
Cs,1.824,2.621,-2.509
I,1.865,3.509,1.022

Neighbours:
Cs: 6 with 3 I
I: 6 with 3 Cs

Isomer C (Å):
Cs 2.767 -1.515 2.753
Cs 2.549 3.955 1.413
I -0.971 4.603 2.114
Cs -1.451 -2.718 0.913
I 0.954 0.814 0.353
Cs 1.066 -1.330 -2.633
I -0.619 -1.687 4.274
I 3.509 1.869 4.157
Cs -0.140 1.884 4.507
I -2.520 -0.878 -2.137
I 1.911 -3.742 -0.127
Cs -2.297 2.336 -0.420

Neighbours:
Cs: 3 with 4 I, 3 with 3 I
I: 5 with 3 Cs, 1 with 6 Cs

# (NaK)5 clusters (±0.5 kcal/mol)

| isomer | shape | neighbours per atom | relative energy (kcal/mol) |
| --- | --- | --- | --- |
| A | compact | 5.4 | 0 |
| B | compact | 4.8 | 0 |
| C | compact | 4.6 | 1 |

Isomer A (Å):
Na (-2.56, -1.77, 0.14); Na (3.79, -1.39, -0.31); K (-2.88, 1.70, -1.57); K (0.88, -3.34, 1.40); Na (-1.52, -0.72, 3.18); K (2.38, 0.49, 3.23); Na (0.39, 0.58, 0.15); Na (-4.74, 0.77, 1.86); K (0.32, -1.67, -2.75); K (-1.52, 3.09, 2.38)

Neighbours:
K: 4 with 2 K and 3 Na, 1 with 2 K and 4 Na
Na: 2 with 3 K and 3 Na, 1 with 3 K and 1 Na, 1 with 5 K and 3 Na, 1 with 2 K and 2 Na

Isomer B (Å):
atom,x,y,z
Na,2.901,1.685,-1.253
Na,-2.601,1.932,0.312
K,-0.149,-0.568,-1.617
K,0.825,2.004,2.110
K,-1.868,5.615,1.457
Na,-0.232,3.276,-2.171
Na,1.805,5.102,-0.039
K,-3.964,4.436,-2.454
Na,-4.211,8.069,-0.821
K,-0.642,7.200,-2.469

Neighbours:
K: 3 with 2 K and 3 Na, 1 with 1 K and 3 Na, 1 with 3 K and 3 Na
Na: 1 with 2 K and 2 Na, 1 with 4 K and 1 Na, 1 with 3 K and 3 Na, 1 with 3 K and 2 Na, 1 with 3 K

Isomer C (Å):
10
K5Na5
Na      3.057      4.023      9.654
Na      1.640      1.657      7.775
K      -0.788      1.619     10.440
K       1.695     -1.925      8.202
K       0.207      4.776      6.738
Na      0.262     -2.005     12.042
Na      4.124      4.399      6.191
K       2.781      1.101      4.422
Na      4.957      1.314      7.942
K       3.320      0.495     11.501

Neighbours:
K: 2 with 2 K and 2 Na, 2 with 3 Na, 1 with 2 K and 4 Na
Na: 3 with 2 K and 3 Na, 1 with 5 K and 3 Na, 1 with 3 K

# Na2S clusters by size (errors not measured)

| units | shape | neighbours per atom | binding energy per unit, from single units (kJ/mol) |
| --- | --- | --- | --- |
| 2 | long | 2.3 | 120 |
| 3 | flattened | 2.9 | 171 |
| 4 | round | 3.2 | 210 |
| 5 | compact | 3.1 | 227 |